# Tautomeric equilibria, computed (gas phase, 298.15 K, machine-learned potential, ±0.02 eV)

tautomer A: tautomer B | ΔH (A to B) (eV) | ΔG (A to B) (eV)
C=CC1CCC(O)=C(CN)C1: C=CC1CCC(=O)C(CN)C1 | -0.274 | -0.279
C=CC1CC=C(O)C(CN)C1: C=CC1CCC(=O)C(CN)C1 | -0.422 | -0.448
C=CC1CC=C(O)C(Cc2ccccc2)C1: C=CC1CCC(=O)C(Cc2ccccc2)C1 | -0.433 | -0.443
C=CC1CCC(O)=C(Cc2ccccc2)C1: C=CC1CCC(=O)C(Cc2ccccc2)C1 | -0.393 | -0.399
C=CC1CCC(O)=C(Cl)C1: C=CC1CCC(=O)C(Cl)C1 | -0.220 | -0.221
C=CC1CC=C(O)C(Cl)C1: C=CC1CCC(=O)C(Cl)C1 | -0.350 | -0.352
C=CC1CC=C(O)C(N(C)C)C1: C=CC1CCC(=O)C(N(C)C)C1 | -0.285 | -0.295
C=CC1CCC(O)=C(N(C)C)C1: C=CC1CCC(=O)C(N(C)C)C1 | -0.185 | -0.174
C=CC1CCC(O)=C(N)C1: C=CC1CCC(=O)C(N)C1 | -0.237 | -0.254
C=CC1CC=C(O)C(N)C1: C=CC1CCC(=O)C(N)C1 | -0.357 | -0.389
C=CC1C=C(N)C(O)CC1: C=CC1CCC(=O)C(N)C1 | -0.389 | -0.425
C=CC1CCC(O)C(=N)C1: C=CC1CCC(=O)C(N)C1 | -0.151 | -0.191
C=CC1CCC(O)=C(SC)C1: C=CC1CCC(=O)C(SC)C1 | -0.200 | -0.205
C=CC1CC=C(O)C(SC)C1: C=CC1CCC(=O)C(SC)C1 | -0.360 | -0.379
C=CC1CC=C(O)C(=[N+]([O-])O)C1: C=CC1CCC(=O)C([N+](=O)[O-])C1 | -0.488 | -0.492
C=CC1CCC(=O)C(=[N+]([O-])O)C1: C=CC1CCC(=O)C([N+](=O)[O-])C1 | -0.051 | -0.079
C=CC1CC=C(O)C([N+](=O)[O-])C1: C=CC1CCC(=O)C([N+](=O)[O-])C1 | -0.260 | -0.270
C=CC1CCC(O)=C([N+](=O)[O-])C1: C=CC1CCC(=O)C([N+](=O)[O-])C1 | 0.097 | 0.070
C=CC1CCC(O)=C(c2ccccc2)C1: C=CC1CCC(=O)C(c2ccccc2)C1 | -0.225 | -0.231
C=CC1CC=C(O)C(c2ccccc2)C1: C=CC1CCC(=O)C(c2ccccc2)C1 | -0.365 | -0.367
C=CC1CC=C(O)CC1: C=CC1CCC(=O)CC1 | -0.405 | -0.410
C=CC1CCCC=C1O: C=CC1CCCCC1=O | -0.403 | -0.414
C=CC1=C(O)CCCC1: C=CC1CCCCC1=O | -0.203 | -0.212
CC=C1CCCCC1=O: C=CC1CCCCC1=O | 0.145 | 0.163
CC=C1CCCC=C1O: C=CC1CCCCC1=O | -0.173 | -0.163
CC(O)=C1CC(C(C)C)CC=C1O: CC(=O)C1CC(C(C)C)CCC1=O | -0.616 | -0.622
CC(=O)C1=C(O)CCC(C(C)C)C1: CC(=O)C1CC(C(C)C)CCC1=O | 0.172 | 0.128
C=C(O)C1CC(C(C)C)CC=C1O: CC(=O)C1CC(C(C)C)CCC1=O | -0.910 | -0.940
C=C(O)C1=C(O)CCC(C(C)C)C1: CC(=O)C1CC(C(C)C)CCC1=O | -0.622 | -0.665
CC(O)=C1CC(C(F)(F)F)CC=C1O: CC(=O)C1CC(C(F)(F)F)CCC1=O | -0.602 | -0.604
C=C(O)C1CC(C(F)(F)F)CCC1=O: CC(=O)C1CC(C(F)(F)F)CCC1=O | -0.505 | -0.540
C=C(O)C1CC(C(F)(F)F)CC=C1O: CC(=O)C1CC(C(F)(F)F)CCC1=O | -0.886 | -0.912
CC(O)=C1CC(C(F)(F)F)CCC1=O: CC(=O)C1CC(C(F)(F)F)CCC1=O | 0.097 | 0.080